Computed conformers of O=S(=O)(N[C@H]1CC[C@@H](S)C1)[C@H]1CCCc2n[nH]nc21 (gas phase, atoms numbered as in the SMILES, hydrogens last, ±0.1 kcal/mol)

conformer: shape | relative energy (kcal/mol)
- 1: O1-S2-N4-C5 167°; S2-N4-C5-C6 81°; C7-C8-S9-H27 -177°; O1-S2-C11-C12 -70° | 0.00
- 2: O1-S2-N4-C5 -146°; S2-N4-C5-C6 85°; C7-C8-S9-H27 175°; O1-S2-C11-C12 63° | 0.20
- 3: O1-S2-N4-C5 39°; S2-N4-C5-C6 84°; C7-C8-S9-H27 59°; O1-S2-C11-C12 62° | 0.27
- 4: O1-S2-N4-C5 175°; S2-N4-C5-C6 160°; C7-C8-S9-H27 -177°; O1-S2-C11-C12 -69° | 0.54
- 5: O1-S2-N4-C5 176°; S2-N4-C5-C6 166°; C7-C8-S9-H27 63°; O1-S2-C11-C12 -71° | 0.63